Acidities (computed, isolated molecules, 298.15 K, ±2 kJ/mol):

CSCN(C)C(=O)CB(O)O

| ion formed | atom | deprotonation enthalpy (kJ/mol) |
| --- | --- | --- |
| CSCN(C)C(=O)[CH-]B(O)O | C | 1447.2 |
| CSCN(C)C(=O)CB([O-])O | O | 1456.6 |

CSCN(C)C(=O)CBr

| ion formed | atom | deprotonation enthalpy (kJ/mol) |
| --- | --- | --- |
| CSCN(C)C(=O)[CH-]Br | C | 1503.5 |

CSCN(C)C(=O)CC(C)(C)C

| ion formed | atom | deprotonation enthalpy (kJ/mol) |
| --- | --- | --- |
| CSCN(C)C(=O)[CH-]C(C)(C)C | C | 1525.6 |

CSCN(C)C(=O)CC(C)=O

| ion formed | atom | deprotonation enthalpy (kJ/mol) |
| --- | --- | --- |
| CSCN(C)C(=O)[CH-]C(C)=O | C | 1442.9 |
| [CH2-]C(=O)CC(=O)N(C)CSC | C | 1487.8 |

CSCN(C)C(=O)CC=O

| ion formed | atom | deprotonation enthalpy (kJ/mol) |
| --- | --- | --- |
| CSCN(C)C(=O)[CH-]C=O | C | 1417.0 |

CSCN(C)C(=O)CCc1ccccc1

| ion formed | atom | deprotonation enthalpy (kJ/mol) |
| --- | --- | --- |
| CSCN(C)C(=O)[CH-]Cc1ccccc1 | C | 1519.9 |

CSCN(C)C(=O)CN(C)C

| ion formed | atom | deprotonation enthalpy (kJ/mol) |
| --- | --- | --- |
| CSCN(C)C(=O)[CH-]N(C)C | C | 1540.4 |

CSCN(C)C(=O)CS

| ion formed | atom | deprotonation enthalpy (kJ/mol) |
| --- | --- | --- |
| CSCN(C)C(=O)C[S-] | S | 1420.3 |
| CSCN(C)C(=O)[CH-]S | C | 1496.7 |

CSCN(C)C(=O)Cc1ccccc1

| ion formed | atom | deprotonation enthalpy (kJ/mol) |
| --- | --- | --- |
| CSCN(C)C(=O)[CH-]c1ccccc1 | C | 1481.2 |

Cc1ccc(CC(=O)N(C)CCC#N)cc1

| ion formed | atom | deprotonation enthalpy (kJ/mol) |
| --- | --- | --- |
| Cc1ccc([CH-]C(=O)N(C)CCC#N)cc1 | C | 1470.1 |
| Cc1ccc(CC(=O)N(C)C[CH-]C#N)cc1 | C | 1517.1 |

C#CC=NC(=O)C[Si](C)(C)C

| ion formed | atom | deprotonation enthalpy (kJ/mol) |
| --- | --- | --- |
| C#CC=NC(=O)[CH-][Si](C)(C)C | C | 1457.7 |
| [C-]#CC=NC(=O)C[Si](C)(C)C | C | 1482.1 |